# Bond dissociation enthalpy by substituent, calculated (gas phase, 298.15 K, from a machine-learned potential, ±2 kJ/mol)

substituent: molecule; product; bond dissociation enthalpy (kJ/mol)
- tert-butyl: CC(C)(C)c1ccc(C(C)(C)C)nc1; CC(C)(C)c1[c]cc(C(C)(C)C)nc1 + [H]; 462
- carbamoyl: CC(C)(C)c1ccc(C(N)=O)cn1; CC(C)(C)c1c[c]c(C(N)=O)cn1 + [H]; 462
- dimethylamino: CN(C)c1ccc(C(C)(C)C)nc1; CN(C)c1[c]cc(C(C)(C)C)nc1 + [H]; 462
- isopropyl: CC(C)c1ccc(C(C)(C)C)nc1; CC(C)c1[c]cc(C(C)(C)C)nc1 + [H]; 463
- methylthio: CSc1ccc(C(C)(C)C)nc1; CSc1[c]cc(C(C)(C)C)nc1 + [H]; 463
- methoxy: COc1ccc(C(C)(C)C)nc1; COc1[c]cc(C(C)(C)C)nc1 + [H]; 465
- cyclopropyl: CC(C)(C)c1ccc(C2CC2)cn1; CC(C)(C)c1c[c]c(C2CC2)cn1 + [H]; 465
- ethyl: CCc1ccc(C(C)(C)C)nc1; CCc1[c]cc(C(C)(C)C)nc1 + [H]; 466
- aminomethyl: CC(C)(C)c1ccc(CN)cn1; CC(C)(C)c1c[c]c(CN)cn1 + [H]; 467
- mercapto: CC(C)(C)c1ccc(S)cn1; CC(C)(C)c1c[c]c(S)cn1 + [H]; 468
- amino: CC(C)(C)c1ccc(N)cn1; CC(C)(C)c1c[c]c(N)cn1 + [H]; 469
- formyl: CC(C)(C)c1ccc(C=O)cn1; CC(C)(C)c1c[c]c(C=O)cn1 + [H]; 469
- hydroxymethyl: CC(C)(C)c1ccc(CO)cn1; CC(C)(C)c1c[c]c(CO)cn1 + [H]; 470
- ethynyl: C#Cc1ccc(C(C)(C)C)nc1; C#Cc1[c]cc(C(C)(C)C)nc1 + [H]; 473
- methoxycarbonyl: COC(=O)c1ccc(C(C)(C)C)nc1; COC(=O)c1[c]cc(C(C)(C)C)nc1 + [H]; 473
- trifluoromethyl: CC(C)(C)c1ccc(C(F)(F)F)cn1; CC(C)(C)c1c[c]c(C(F)(F)F)cn1 + [H]; 473
- carboxy: CC(C)(C)c1ccc(C(=O)O)cn1; CC(C)(C)c1c[c]c(C(=O)O)cn1 + [H]; 473
- methylsulfonyl: CC(C)(C)c1ccc(S(C)(=O)=O)cn1; CC(C)(C)c1c[c]c(S(C)(=O)=O)cn1 + [H]; 475
- cyano: CC(C)(C)c1ccc(C#N)cn1; CC(C)(C)c1c[c]c(C#N)cn1 + [H]; 475
- fluoro: CC(C)(C)c1ccc(F)cn1; CC(C)(C)c1c[c]c(F)cn1 + [H]; 478